Bond strengths (calculated, gas phase, 298.15 K, ±2 kJ/mol)

C#CC=C(O)Cc1ccc(F)cc1

bond,radicals formed,bond dissociation enthalpy (kJ/mol)
C-C,[C]#C + [CH]=C(O)Cc1ccc(F)cc1,603
C-F,C#CC=C(O)Cc1cc[c]cc1 + [F] (fluorine atom),529
C-H,[C]#CC=C(O)Cc1ccc(F)cc1 + [H] (hydrogen atom),512
C-H,C#CC=C(O)Cc1c[c]c(F)cc1 + [H] (hydrogen atom),482
C-O,C#CC=[C]Cc1ccc(F)cc1 + [OH] (hydroxyl radical),481
C-H,C#CC=C(O)Cc1[c]cc(F)cc1 + [H] (hydrogen atom),474
C-H,C#C[C]=C(O)Cc1ccc(F)cc1 + [H] (hydrogen atom),447
C-C,C#CC=[C]O + [CH2]c1ccc(F)cc1,400
C-C,C#CC=C([CH2])O + Fc1cc[c]cc1,371
C-H,C#CC=C(O)[CH]c1ccc(F)cc1 + [H] (hydrogen atom),345
O-H,C#CC=C([O])Cc1ccc(F)cc1 + [H] (hydrogen atom),341

C#CCC(O)=CCOC

bond,radicals formed,bond dissociation enthalpy (kJ/mol)
C-H,[C]#CCC(O)=CCOC + [H] (hydrogen atom),558
C-H,C#CCC(O)=[C]COC + [H] (hydrogen atom),478
C-O,C#CC[C]=CCOC + [OH] (hydroxyl radical),476
C-C,[C]#C + [CH2]C(O)=CCOC,470
C-C,[CH]=C(O)CC#C + [CH2]OC,429
C-H,C#CCC(O)=CCO[CH2] + [H] (hydrogen atom),408
C-C,C#C[CH2] + COCC=[C]O,387
O-H,C#CCC([O])=CCOC + [H] (hydrogen atom),357
C-O,C#CCC(O)=CC[O] + [CH3] (methyl radical),345
C-H,C#CCC(O)=C[CH]OC + [H] (hydrogen atom),341
C-H,C#C[CH]C(O)=CCOC + [H] (hydrogen atom),338
C-O,C#CCC(O)=C[CH2] + C[O] (methoxy radical),304